## Vibrations of C=C[C@@H](C=O)Cc1ccco1, C9H10O2, computed (gas phase, harmonic)

Harmonic vibrations (cm^-1): 36, 52, 59, 91, 109, 198, 247, 326, 330, 368, 458, 610, 621, 660, 672, 743, 790, 807, 826, 875, 889, 900, 946, 948, 980, 1016, 1026, 1034, 1082, 1120, 1148, 1180, 1219, 1245, 1274, 1284, 1321, 1326, 1375, 1412, 1423, 1458, 1477, 1554, 1649, 1688, 1777, 2932, 3036, 3059, 3111, 3142, 3151, 3241, 3258, 3269, 3293
Zero-point energy: 4.595 eV
Entropy at 298.15 K (vibrations below 60 cm^-1 counted as 60): 434.5 J/(mol K)
Rotational constants (GHz): 2.025, 0.686, 0.594